Bond strengths of CN(C)CCc1ccccc1, calculated (isolated molecules, 298.15 K, ±0.5 kcal/mol):

bond: radicals formed | bond dissociation enthalpy (kcal/mol)
C-H: CN(C)CCc1cc[c]cc1 + hydrogen atom, [H] | 112.9
C-H: CN(C)CCc1[c]cccc1 + hydrogen atom, [H] | 112.5
C-H: CN(C)CCc1c[c]ccc1 + hydrogen atom, [H] | 112.5
C-C: [CH2]CN(C)C + phenyl radical, [c]1ccccc1 | 102.3
C-H: CN(C)[CH]Cc1ccccc1 + hydrogen atom, [H] | 92.3
C-H: [CH2]N(C)CCc1ccccc1 + hydrogen atom, [H] | 91.9
C-H: CN(C)C[CH]c1ccccc1 + hydrogen atom, [H] | 88.0
C-N: C[N]C + [CH2]Cc1ccccc1 | 79.6
C-N: methyl radical, [CH3] + C[N]CCc1ccccc1 | 77.9
C-C: [CH2]N(C)C + benzyl radical, [CH2]c1ccccc1 | 68.9